# Bonds broken and formed, calculated (gas phase, 298.15 K, bond dissociation enthalpies in kcal/mol, machine-learned potential, ±0.5 kcal/mol)

COc1cocc1C(C)=O + water, O → acetic acid, CC(=O)O + COc1ccoc1
Broken: C-C in COc1cocc1C(C)=O 106.3, O-H in water, O 118.6
Formed: C-O in acetic acid, CC(=O)O 109.3, C-H in COc1ccoc1 121.1
ΔH = 224.9 - 230.4 = -5.5 kcal/mol